**Enthalpies of isomers, calculated (gas phase, 298.15 K)**

C12H9F3O (±3 kJ/mol)

isomer	relative enthalpy (kJ/mol)
FC(F)(F)c1ccc(Cc2ccccc2)o1	72.7
Cc1ccc(-c2ccc(C(F)(F)F)cc2)o1	34.6
COc1cccc2ccc(C(F)(F)F)cc12	18.4
OCc1ccc2cccc(C(F)(F)F)c2c1	0.0

C9H10O2S (±2 kJ/mol)

isomer	relative enthalpy (kJ/mol)
C=CCC(=S)OCc1ccco1	117.9
COC(=S)COc1ccccc1	39.3
CC(=S)OCOc1ccccc1	11.2
OCC(=S)OCc1ccccc1	0.0

C6H11NO (±0.8 kJ/mol)

isomer	relative enthalpy (kJ/mol)
CCC/N=C\C(C)=O	28.5
CCC/N=C/C(C)=O	0.0

C15H18O3 (±1.2 kJ/mol)

isomer	relative enthalpy (kJ/mol)
COc1ccc(/C(O)=C\C(=O)CC2CCC2)cc1	59.7
COc1ccc(/C(O)=C/C(=O)CC2CCC2)cc1	0.0

C18H25NO3S (±1.4 kJ/mol)

isomer	relative enthalpy (kJ/mol)
O=C(C[C@@](O)(c1ccccn1)[C@@H]1OCCCS1)C1CCCCC1	19.4
O=C(C[C@@](O)(c1ccccn1)[C@H]1OCCCS1)C1CCCCC1	0.0

C9H12O3S (±1 kJ/mol)

isomer	relative enthalpy (kJ/mol)
C#CC[C@@H]1CC[C@@H](S(C)(=O)=O)C1=O	1.5
C#CC[C@@H]1CC[C@H](S(C)(=O)=O)C1=O	0.0

C9H16N6O3S (±1.2 kJ/mol)

isomer	relative enthalpy (kJ/mol)
CN[C@@]1(NC(=O)Nc2nnno2)C[C@@H](CCO)CS1	6.7
CN[C@@]1(NC(=O)Nc2nnno2)C[C@H](CCO)CS1	0.0

C10H7ClF3N3O (±3 kJ/mol)

isomer	relative enthalpy (kJ/mol)
CN(c1cncc(C=O)c1Cl)[C@@H](C#N)C(F)(F)F	181.0
Cc1nc(N)c2c(C(F)F)c(F)c(Cl)c(O)c2n1	0.0